Computed vibrations (isolated molecules, harmonic)

Cc1ccc(C(=O)C(=O)CCO)cc1, C11H12O3

Vibrational wavenumbers, cm⁻¹: 22, 27, 39, 50, 95, 132, 161, 197, 245, 263, 268, 349, 359, 398, 411, 450, 483, 496, 582, 635, 656, 679, 713, 756, 807, 844, 860, 870, 917, 966, 978, 1002, 1011, 1039, 1059, 1064, 1099, 1123, 1136, 1203, 1208, 1243, 1252, 1310, 1334, 1343, 1398, 1406, 1418, 1429, 1441, 1444, 1495, 1500, 1512, 1549, 1617, 1657, 1717, 1751, 3031, 3038, 3042, 3091, 3109, 3114, 3134, 3178, 3184, 3208, 3220, 3818
Zero-point energy: 548 kJ/mol
Entropy at 298.15 K (vibrations below 60 cm^-1 counted as 60): 494.5 J/(mol K)
Rotational constants (GHz): 1.658, 0.326, 0.284

Cc1ccc(C(=O)C(=O)CCl)cc1, C10H9ClO2

Vibrational wavenumbers, cm⁻¹: 26, 28, 36, 69, 98, 136, 140, 240, 262, 314, 348, 376, 409, 434, 490, 548, 601, 642, 668, 708, 748, 807, 815, 855, 864, 911, 976, 979, 1000, 1013, 1039, 1064, 1131, 1136, 1200, 1221, 1245, 1278, 1328, 1340, 1352, 1418, 1441, 1463, 1497, 1499, 1551, 1618, 1658, 1719, 1772, 3042, 3110, 3111, 3134, 3180, 3182, 3192, 3207, 3217
Zero-point energy: 436 kJ/mol
Entropy at 298.15 K (vibrations below 60 cm^-1 counted as 60): 476.5 J/(mol K)
Rotational constants (GHz): 1.460, 0.357, 0.345

Cc1ccc(C(=O)C(=O)CN)cc1, C10H11NO2

Vibrational wavenumbers, cm⁻¹: 27, 30, 42, 64, 96, 132, 179, 208, 252, 265, 315, 350, 364, 409, 417, 483, 575, 627, 650, 688, 736, 758, 814, 839, 860, 874, 919, 937, 982, 1002, 1012, 1039, 1063, 1111, 1135, 1160, 1173, 1206, 1244, 1308, 1332, 1342, 1385, 1388, 1418, 1440, 1459, 1497, 1499, 1549, 1616, 1656, 1679, 1712, 1767, 3037, 3042, 3102, 3110, 3133, 3179, 3181, 3208, 3225, 3509, 3586
Zero-point energy: 505 kJ/mol
Entropy at 298.15 K (vibrations below 60 cm^-1 counted as 60): 480.5 J/(mol K)
Rotational constants (GHz): 2.164, 0.386, 0.341

Cc1ccc(C(=O)C(=O)F)cc1, C9H7FO2

Vibrational wavenumbers, cm⁻¹: 18, 33, 46, 97, 144, 237, 257, 306, 349, 383, 409, 428, 487, 619, 639, 658, 714, 742, 792, 817, 854, 862, 958, 983, 1002, 1014, 1040, 1064, 1138, 1176, 1212, 1245, 1325, 1338, 1345, 1419, 1441, 1497, 1499, 1550, 1617, 1657, 1737, 1872, 3043, 3111, 3135, 3182, 3184, 3210, 3220
Zero-point energy: 365 kJ/mol
Entropy at 298.15 K (vibrations below 60 cm^-1 counted as 60): 437.5 J/(mol K)
Rotational constants (GHz): 2.441, 0.506, 0.434